**Electron affinities of radicals, computed (gas phase, 298.15 K, ±0.4 kcal/mol)**

radical      anion         electron affinity (kcal/mol)
C#CC(C)[NH]  C#CC(C)[NH-]  25.3
[C]#CC(C)N   [C-]#CC(C)N   69.2